Computed geometry (gas phase, Å, at the energy minimum):

51
C15H28N5OPSi
C 2.9944 0.3919 -0.5456
O -1.1885 -4.0848 -1.0756
H -0.0527 -0.2336 -3.4109
H -2.9080 -0.7301 -1.9122
H -3.7630 1.4008 1.4624
H 2.0335 -0.2733 2.4303
H 0.6663 -2.1137 -0.5769
H -3.4142 -3.7416 1.2590
H -1.7125 -3.6207 1.7255
N -2.7728 1.2475 1.4527
H 3.0571 2.3050 -2.8834
Si 1.0992 2.0099 2.2321
H -0.2056 -2.2490 -4.4776
C 2.9090 2.8044 -1.9258
H 3.1220 -0.1750 -1.4677
C -1.8025 2.0403 1.9495
H 3.8820 2.9784 -1.4626
C -0.9737 0.1856 1.1244
H -2.4843 -1.6519 -3.9510
H -2.0375 2.9919 2.3955
H 0.2913 4.2287 3.0128
C 2.0773 0.6373 3.0262
C 1.9704 2.7071 0.7180
H -2.4109 -3.2277 -3.1489
H 1.8425 3.8266 3.7396
H 2.5845 -0.2813 0.2046
C -2.0009 -3.5059 -0.3698
H 1.5107 3.6841 0.5291
H 3.1224 0.9226 3.1563
H 3.0249 2.8922 0.9566
H -0.9173 0.2804 -1.4555
H 1.6643 0.4074 4.0096
H 2.4297 3.7643 -2.1151
C -2.4017 -4.0313 0.9867
H -2.3088 -5.1126 0.9882
C 0.8755 3.4150 3.4461
C -1.9820 -2.2297 -3.1739
C -0.0294 -1.2994 -0.3898
H -3.0022 -1.8064 0.0340
H 3.9659 0.7593 -0.2082
H 0.3686 3.0762 4.3507
P 1.8251 1.7705 -0.8590
C -0.7676 -0.7892 -1.5952
N -2.5992 -2.3376 -0.7243
C -0.4731 -2.2370 -3.4229
N 0.0514 -1.0217 -2.7865
N -0.0922 -0.8542 0.8050
H -0.0348 -3.1064 -2.9388
C -2.1493 -1.5047 -1.8265
N -2.2905 0.0956 0.9372
C -0.5929 1.3959 1.7718
SMILES: CC(=O)N[C@@H]1CCN[C@@H]1/C=N\c1n[nH]cc1[Si](C)(C)CP(C)C